## Computed dissociation curves (gas phase, molecules kept rigid in the shapes that they have in contact, zero with the same shapes far apart, from a machine-learned potential, ±0.4 kJ/mol)

### C=C/C=N/N and acetonitrile (CC#N), C···C

distance (Å)  interaction energy (kJ/mol)
2.79          -14
2.99          -23
3.19          -25
3.39          -24
3.59          -21
3.89          -17
4.19          -13
4.69          -9
5.19          -6
6.19          -3
7.19          -2
9.19          -1

### pyridine (c1ccncc1) and acetonitrile (CC#N), N···C

distance (Å)  interaction energy (kJ/mol)
3.00          -9
3.20          -18
3.40          -20
3.60          -19
3.80          -17
4.10          -13
4.40          -10
4.90          -7
5.40          -4
6.40          -2
7.40          -1
9.40          0

### CC(O)(O)C#N and thiophene (c1ccsc1), C···C

distance (Å)  interaction energy (kJ/mol)
2.99          -21
3.19          -35
3.39          -38
3.59          -36
3.79          -32
4.09          -25
4.39          -19
4.89          -12
5.39          -7
6.39          -3
7.39          -2
9.39          -1

### pyridine (c1ccncc1) and sulfur dioxide (O=S=O), N···S

distance (Å)  interaction energy (kJ/mol)
2.15          -20
2.35          -31
2.55          -34
2.75          -32
2.95          -29
3.25          -22
3.55          -17
4.05          -10
4.55          -6
5.55          -2
6.55          -1
8.55          0

### acetone (CC(C)=O) and acetonitrile (CC#N), C···C

distance (Å)  interaction energy (kJ/mol)
2.84          -13
3.04          -24
3.24          -27
3.44          -26
3.64          -23
3.94          -18
4.24          -14
4.74          -9
5.24          -7
6.24          -3
7.24          -2
9.24          -1

### CC(=O)/N=C/Cl and fluoromethane (CF), C···F

distance (Å)  interaction energy (kJ/mol)
2.58          -12
2.78          -20
2.98          -22
3.18          -21
3.38          -19
3.68          -15
3.98          -12
4.48          -8
4.98          -5
5.98          -3
6.98          -1
8.98          -1